Enthalpies of homolysis (computed, gas phase, 298.15 K, ±2 kJ/mol)

O=C(O)Cc1nccc(C(F)F)n1

| bond | radicals formed | enthalpy of homolysis (kJ/mol) |
| --- | --- | --- |
| C-H | O=C(O)Cc1nc[c]c(C(F)F)n1 + [H] | 485.8 |
| O-H | [O]C(=O)Cc1nccc(C(F)F)n1 + [H] | 461.4 |
| C-O | O=[C]Cc1nccc(C(F)F)n1 + [OH] | 456.6 |
| C-F | O=C(O)Cc1nccc([CH]F)n1 + [F] | 449.9 |
| C-H | O=C(O)Cc1n[c]cc(C(F)F)n1 + [H] | 449.6 |
| C-C | O=C(O)Cc1n[c]ccn1 + F[CH]F | 419.0 |
| C-C | [CH2]C(=O)O + FC(F)c1ccn[c]n1 | 409.3 |
| C-H | O=C(O)Cc1nccc([C](F)F)n1 + [H] | 396.0 |
| C-H | O=C(O)[CH]c1nccc(C(F)F)n1 + [H] | 372.7 |
| C-C | O=[C]O + [CH2]c1nccc(C(F)F)n1 | 342.2 |

CC(=O)Nc1cccc(C(=O)OCC(C)(C)C)c1

| bond | radicals formed | enthalpy of homolysis (kJ/mol) |
| --- | --- | --- |
| C-H | CC(=O)Nc1[c]c(C(=O)OCC(C)(C)C)ccc1 + [H] | 479.8 |
| C-H | CC(=O)Nc1cc[c]c(C(=O)OCC(C)(C)C)c1 + [H] | 478.2 |
| C-H | CC(=O)Nc1[c]ccc(C(=O)OCC(C)(C)C)c1 + [H] | 474.3 |
| C-H | CC(=O)Nc1c[c]cc(C(=O)OCC(C)(C)C)c1 + [H] | 472.0 |
| C-N | CC([NH])=O + CC(C)(C)COC(=O)c1c[c]ccc1 | 461.3 |
| C-C | CC(=O)Nc1c[c]ccc1 + CC(C)(C)CO[C]=O | 451.6 |
| C-H | [CH2]C(C)(C)COC(=O)c1cccc(NC(C)=O)c1 + [H] | 429.3 |
| C-O | CC(=O)Nc1cccc([C]=O)c1 + CC(C)(C)C[O] | 420.0 |
| C-H | CC(=O)Nc1cccc(C(=O)O[CH]C(C)(C)C)c1 + [H] | 412.5 |
| C-H | [CH2]C(=O)Nc1cccc(C(=O)OCC(C)(C)C)c1 + [H] | 409.6 |
| N-H | CC(=O)[N]c1cccc(C(=O)OCC(C)(C)C)c1 + [H] | 409.1 |
| C-O | CC(=O)Nc1cccc(C([O])=O)c1 + [CH2]C(C)(C)C | 381.8 |
| C-C | C[C](C)COC(=O)c1cccc(NC(C)=O)c1 + [CH3] | 369.4 |
| C-C | [CH3] + CC(C)(C)COC(=O)c1cccc(N[C]=O)c1 | 368.8 |
| C-C | [CH2]OC(=O)c1cccc(NC(C)=O)c1 + C[C](C)C | 366.9 |
| C-N | C[C]=O + CC(C)(C)COC(=O)c1cccc([NH])c1 | 351.0 |

COC(=O)CC(C)Br

| bond | radicals formed | enthalpy of homolysis (kJ/mol) |
| --- | --- | --- |
| C-O | C[O] + CC(Br)C[C]=O | 420.9 |
| C-H | [CH2]C(Br)CC(=O)OC + [H] | 419.9 |
| C-H | [CH2]OC(=O)CC(C)Br + [H] | 416.9 |
| C-H | COC(=O)C[C](C)Br + [H] | 410.5 |
| C-H | COC(=O)[CH]C(C)Br + [H] | 391.5 |
| C-C | CO[C]=O + [CH2]C(C)Br | 381.6 |
| C-C | COC(=O)C[CH]Br + [CH3] | 377.9 |
| C-O | [CH3] + CC(Br)CC([O])=O | 371.9 |
| C-C | [CH2]C(=O)OC + C[CH]Br | 355.9 |
| C-Br | C[CH]CC(=O)OC + [Br] | 296.7 |

NCCCCBr

| bond | radicals formed | enthalpy of homolysis (kJ/mol) |
| --- | --- | --- |
| N-H | [NH]CCCCBr + [H] | 416.3 |
| C-H | NC[CH]CCBr + [H] | 415.5 |
| C-H | NCCC[CH]Br + [H] | 413.1 |
| C-H | NCC[CH]CBr + [H] | 401.6 |
| C-H | N[CH]CCCBr + [H] | 384.5 |
| C-C | [CH2]CCN + [CH2]Br | 377.9 |
| C-C | [CH2]CN + [CH2]CBr | 367.9 |
| C-N | [NH2] + [CH2]CCCBr | 359.1 |
| C-C | [CH2]N + [CH2]CCBr | 346.1 |
| C-Br | [CH2]CCCN + [Br] | 301.6 |